# Calculated isomers of C13H12N4OS (isolated molecules, 298.15 K, ±3 kJ/mol)

isomer: ΔH relative to the lowest isomer listed (kJ/mol)
CN(c1ccc2sncc2c1)c1ccn(C(N)=O)c1: 0
CSc1cc[nH]c1COc1nncc2ccncc12: 130
CN(C)C#Cc1cccc(NC(=O)c2ncns2)c1: 172
C#C[C@H]1C[C@H](/N=C/c2cnc3cnoc3n2)CCS1: 364